Tautomeric equilibria (calculated, isolated molecules, 298.15 K, ±1.5 kJ/mol)

{"tautomer_a": "C=CCC(O)CC(=C)O", "tautomer_b": "C=CCC(O)CC(C)=O", "delta_h_a_to_b_kj_per_mol": -54, "delta_g_a_to_b_kj_per_mol": -57}
{"tautomer_a": "C=CCC(O)C=C(C)O", "tautomer_b": "C=CCC(O)CC(C)=O", "delta_h_a_to_b_kj_per_mol": -39, "delta_g_a_to_b_kj_per_mol": -43}
{"tautomer_a": "CC(O)=CP(=O)(O)O", "tautomer_b": "CC(=O)CP(=O)(O)O", "delta_h_a_to_b_kj_per_mol": -13, "delta_g_a_to_b_kj_per_mol": -15}
{"tautomer_a": "C=C(O)CP(=O)(O)O", "tautomer_b": "CC(=O)CP(=O)(O)O", "delta_h_a_to_b_kj_per_mol": -49, "delta_g_a_to_b_kj_per_mol": -49}
{"tautomer_a": "CC(S)=CC#N", "tautomer_b": "CC(=S)CC#N", "delta_h_a_to_b_kj_per_mol": 20, "delta_g_a_to_b_kj_per_mol": 19}
{"tautomer_a": "C=C(S)CC#N", "tautomer_b": "CC(=S)CC#N", "delta_h_a_to_b_kj_per_mol": -8, "delta_g_a_to_b_kj_per_mol": -9}
{"tautomer_a": "OC=CCC=CO", "tautomer_b": "O=CCCCC=O", "delta_h_a_to_b_kj_per_mol": -68, "delta_g_a_to_b_kj_per_mol": -68}
{"tautomer_a": "O=CCCC=CO", "tautomer_b": "O=CCCCC=O", "delta_h_a_to_b_kj_per_mol": -40, "delta_g_a_to_b_kj_per_mol": -37}
{"tautomer_a": "C=CCN(C)C(O)C=S", "tautomer_b": "C=CCN(C)C(=O)CS", "delta_h_a_to_b_kj_per_mol": -112, "delta_g_a_to_b_kj_per_mol": -113}
{"tautomer_a": "C=CCN(C)C(O)=CS", "tautomer_b": "C=CCN(C)C(=O)CS", "delta_h_a_to_b_kj_per_mol": -75, "delta_g_a_to_b_kj_per_mol": -77}
{"tautomer_a": "OCc1cnc(O)[nH]1", "tautomer_b": "OCc1c[nH]c(O)n1", "delta_h_a_to_b_kj_per_mol": -1, "delta_g_a_to_b_kj_per_mol": -2}
{"tautomer_a": "O=c1[nH]cc(CO)[nH]1", "tautomer_b": "OCc1c[nH]c(O)n1", "delta_h_a_to_b_kj_per_mol": 34, "delta_g_a_to_b_kj_per_mol": 35}
{"tautomer_a": "CCCNC(O)C(=N)N", "tautomer_b": "CCCNC(=O)C(N)N", "delta_h_a_to_b_kj_per_mol": -50, "delta_g_a_to_b_kj_per_mol": -51}
{"tautomer_a": "CCCNC(O)=C(N)N", "tautomer_b": "CCCNC(=O)C(N)N", "delta_h_a_to_b_kj_per_mol": -109, "delta_g_a_to_b_kj_per_mol": -107}
{"tautomer_a": "CCCN=C(O)C(N)N", "tautomer_b": "CCCNC(=O)C(N)N", "delta_h_a_to_b_kj_per_mol": -54, "delta_g_a_to_b_kj_per_mol": -56}
{"tautomer_a": "C=C(O)OC=C(O)S", "tautomer_b": "CC(=O)OCC(=O)S", "delta_h_a_to_b_kj_per_mol": -176, "delta_g_a_to_b_kj_per_mol": -177}
{"tautomer_a": "CC(=O)OC=C(O)S", "tautomer_b": "CC(=O)OCC(=O)S", "delta_h_a_to_b_kj_per_mol": -69, "delta_g_a_to_b_kj_per_mol": -68}
{"tautomer_a": "C=C(O)OCC(=O)S", "tautomer_b": "CC(=O)OCC(=O)S", "delta_h_a_to_b_kj_per_mol": -110, "delta_g_a_to_b_kj_per_mol": -113}
{"tautomer_a": "CC(=O)OCC(O)=S", "tautomer_b": "CC(=O)OCC(=O)S", "delta_h_a_to_b_kj_per_mol": -16, "delta_g_a_to_b_kj_per_mol": -18}
{"tautomer_a": "OCC=C1C=CC=CN1", "tautomer_b": "OCCc1ccccn1 (2-(2-hydroxyethyl)pyridine)", "delta_h_a_to_b_kj_per_mol": -87, "delta_g_a_to_b_kj_per_mol": -86}
{"tautomer_a": "CCn1nnc(=O)[nH]1", "tautomer_b": "CCn1nnc(O)n1", "delta_h_a_to_b_kj_per_mol": -68, "delta_g_a_to_b_kj_per_mol": -68}
{"tautomer_a": "C=C(O)C=CC(O)CN", "tautomer_b": "CC(=O)C=CC(O)CN", "delta_h_a_to_b_kj_per_mol": -42, "delta_g_a_to_b_kj_per_mol": -46}
{"tautomer_a": "C=C(O)c1ncon1", "tautomer_b": "CC(=O)c1ncon1", "delta_h_a_to_b_kj_per_mol": -27, "delta_g_a_to_b_kj_per_mol": -31}